## Computed bond strengths (isolated molecules, 298.15 K, ±0.02 eV)

### CNC(=O)CN(C)C

| bond | radicals formed | bond dissociation enthalpy (eV) |
| --- | --- | --- |
| C-N | C[N]CC(=O)NC + [CH3] | 3.379 |
| C-N | [CH2]C(=O)NC + C[N]C | 3.384 |
| C-C | CN[C]=O + [CH2]N(C)C | 3.528 |
| C-H | CNC(=O)[CH]N(C)C + [H] | 3.892 |
| C-H | [CH2]NC(=O)CN(C)C + [H] | 4.036 |
| C-H | [CH2]N(C)CC(=O)NC + [H] | 4.202 |
| C-N | C[NH] + CN(C)C[C]=O | 4.238 |
| C-N | [CH3] + CN(C)CC([NH])=O | 4.262 |
| N-H | C[N]C(=O)CN(C)C + [H] | 4.787 |

### COC1CCC1C(F)F

| bond | radicals formed | bond dissociation enthalpy (eV) |
| --- | --- | --- |
| C-O | [CH3] + [O]C1CCC1C(F)F | 3.596 |
| C-O | C[O] + FC(F)C1[CH]CC1 | 3.879 |
| C-H | CO[C]1CCC1C(F)F + [H] | 4.163 |
| C-H | [CH2]OC1CCC1C(F)F + [H] | 4.193 |
| C-C | COC1[CH]CC1 + F[CH]F | 4.254 |
| C-H | COC1CCC1[C](F)F + [H] | 4.350 |
| C-H | COC1C[CH]C1C(F)F + [H] | 4.410 |
| C-H | COC1[CH]CC1C(F)F + [H] | 4.414 |
| C-H | COC1CC[C]1C(F)F + [H] | 4.458 |
| C-F | COC1CCC1[CH]F + [F] | 5.193 |

### CSC=CCS(C)=O

| bond | radicals formed | bond dissociation enthalpy (eV) |
| --- | --- | --- |
| C-S | [CH2]C=CSC + C[S]=O | 1.648 |
| C-S | CSC=CC[S]=O + [CH3] | 2.405 |
| C-S | [CH3] + CS(=O)CC=C[S] | 2.899 |
| C-H | CSC=C[CH]S(C)=O + [H] | 3.676 |
| C-S | C[S] + [CH]=CCS(C)=O | 3.741 |
| C-H | [CH2]SC=CCS(C)=O + [H] | 4.091 |
| C-H | [CH2]S(=O)CC=CSC + [H] | 4.395 |
| C-C | [CH]=CSC + [CH2]S(C)=O | 4.466 |
| C-H | CS[C]=CCS(C)=O + [H] | 4.508 |
| C-H | CSC=[C]CS(C)=O + [H] | 4.743 |

### ClCCCCCCl

| bond | radicals formed | bond dissociation enthalpy (eV) |
| --- | --- | --- |
| C-Cl | [Cl] + [CH2]CCCCCl | 3.678 |
| C-C | [CH2]Cl + [CH2]CCCCl | 3.826 |
| C-C | [CH2]CCl + [CH2]CCCl | 3.862 |
| C-H | Cl[CH]CCCCCl + [H] | 4.212 |
| C-H | ClC[CH]CCCCl + [H] | 4.243 |
| C-H | ClCC[CH]CCCl + [H] | 4.304 |

### C=COC(=O)C[SiH3]

| bond | radicals formed | bond dissociation enthalpy (eV) |
| --- | --- | --- |
| C-O | C=C[O] + O=[C]C[SiH3] | 3.287 |
| C-Si | [CH2]C(=O)OC=C + [SiH3] | 3.626 |
| Si-H | C=COC(=O)C[SiH2] + [H] | 4.014 |
| C-C | C=CO[C]=O + [CH2][SiH3] | 4.014 |
| C-H | C=COC(=O)[CH][SiH3] + [H] | 4.169 |
| C-O | [CH]=C + [O]C(=O)C[SiH3] | 4.349 |
| C-H | C=[C]OC(=O)C[SiH3] + [H] | 4.897 |
| C-H | [CH]=COC(=O)C[SiH3] + [H] | 4.949 |

### Cc1ncccc1N

| bond | radicals formed | bond dissociation enthalpy (eV) |
| --- | --- | --- |
| C-H | [CH2]c1ncccc1N + [H] | 3.918 |
| N-H | Cc1ncccc1[NH] + [H] | 3.933 |
| C-C | [CH3] + Nc1[c]nccc1 | 4.305 |
| C-N | Cc1[c]cccn1 + [NH2] | 4.518 |
| C-H | Cc1n[c]ccc1N + [H] | 4.691 |
| C-H | Cc1ncc[c]c1N + [H] | 4.875 |
| C-H | Cc1nc[c]cc1N + [H] | 4.900 |

### CC(O)=CCF

| bond | radicals formed | bond dissociation enthalpy (eV) |
| --- | --- | --- |
| O-H | CC([O])=CCF + [H] | 3.644 |
| C-H | CC(O)=C[CH]F + [H] | 3.649 |
| C-H | [CH2]C(O)=CCF + [H] | 3.896 |
| C-F | [CH2]C=C(C)O + [F] | 4.206 |
| C-C | [CH3] + O[C]=CCF | 4.493 |
| C-C | [CH]=C(C)O + [CH2]F | 4.546 |
| C-O | C[C]=CCF + [OH] | 4.786 |
| C-H | CC(O)=[C]CF + [H] | 4.875 |

### ONCc1nnon1

| bond | radicals formed | bond dissociation enthalpy (eV) |
| --- | --- | --- |
| C-N | [NH]O + [CH2]c1nnon1 | 2.606 |
| N-O | [OH] + [NH]Cc1nnon1 | 2.808 |
| O-H | [O]NCc1nnon1 + [H] | 3.394 |
| N-H | O[N]Cc1nnon1 + [H] | 3.586 |
| C-H | ON[CH]c1nnon1 + [H] | 3.671 |
| C-C | [CH2]NO + [c]1nnon1 | 4.798 |